**Computed vibrations (isolated molecules, harmonic)**

O=C(OC1S[C@H]2CCCC[C@@H]2S1)c1ccc2ccsc2c1, C16H16O2S3

Harmonic vibrations (cm^-1): 16, 22, 43, 63, 78, 104, 122, 177, 200, 204, 222, 252, 270, 316, 332, 334, 346, 368, 392, 418, 426, 452, 468, 489, 508, 511, 544, 572, 612, 684, 703, 725, 748, 757, 769, 777, 787, 799, 832, 840, 854, 855, 884, 898, 906, 919, 929, 939, 949, 958, 990, 1014, 1064, 1067, 1077, 1096, 1113, 1123, 1125, 1137, 1154, 1179, 1220, 1229, 1230, 1249, 1267, 1296, 1301, 1308, 1317, 1350, 1354, 1366, 1369, 1376, 1378, 1383, 1389, 1422, 1490, 1492, 1496, 1500, 1507, 1527, 1604, 1646, 1770, 3025, 3027, 3030, 3032, 3036, 3045, 3084, 3085, 3090, 3094, 3133, 3190, 3214, 3215, 3218, 3248
Zero-point energy: 181.7 kcal/mol
Entropy at 298.15 K (vibrations below 60 cm^-1 counted as 60): 576.7 J/(mol K)
Rotational constants (GHz): 0.457, 0.116, 0.104

O=C(O[C@@H]1S[C@@H]2CCCC[C@@H]2S1)c1ccc2ccsc2c1, C16H16O2S3

Harmonic vibrations (cm^-1): 17, 24, 38, 65, 79, 103, 135, 166, 200, 208, 210, 264, 266, 286, 332, 334, 339, 373, 390, 425, 450, 469, 489, 508, 526, 541, 571, 581, 611, 683, 698, 704, 726, 750, 755, 774, 787, 800, 824, 834, 852, 854, 883, 897, 907, 918, 920, 926, 931, 950, 990, 1010, 1056, 1067, 1074, 1096, 1105, 1110, 1123, 1154, 1156, 1170, 1206, 1227, 1229, 1249, 1267, 1300, 1304, 1306, 1333, 1341, 1353, 1358, 1369, 1378, 1389, 1392, 1396, 1423, 1486, 1489, 1494, 1500, 1505, 1527, 1604, 1646, 1774, 3016, 3023, 3040, 3041, 3054, 3073, 3076, 3081, 3091, 3104, 3135, 3190, 3213, 3215, 3218, 3247
Zero-point energy: 181.8 kcal/mol
Entropy at 298.15 K (vibrations below 60 cm^-1 counted as 60): 574.6 J/(mol K)
Rotational constants (GHz): 0.448, 0.134, 0.113

O=C(O[C@H]1SCC[C@H]2CCC[C@H]3CCN[C@]321)c1cnncn1, C15H20N4O2S

Harmonic vibrations (cm^-1): 23, 29, 44, 52, 87, 106, 114, 142, 158, 172, 202, 240, 262, 293, 297, 311, 334, 338, 358, 394, 406, 422, 438, 458, 497, 524, 560, 594, 614, 661, 705, 717, 737, 743, 787, 789, 816, 821, 835, 861, 888, 896, 910, 917, 934, 947, 955, 978, 989, 991, 1002, 1009, 1024, 1052, 1059, 1065, 1072, 1091, 1107, 1115, 1126, 1138, 1156, 1171, 1175, 1185, 1200, 1221, 1239, 1247, 1262, 1264, 1279, 1287, 1309, 1320, 1322, 1323, 1329, 1344, 1353, 1368, 1375, 1382, 1384, 1397, 1402, 1406, 1459, 1472, 1474, 1482, 1491, 1496, 1502, 1514, 1538, 1568, 1600, 1788, 2972, 3015, 3024, 3026, 3031, 3034, 3037, 3043, 3067, 3073, 3073, 3077, 3079, 3080, 3083, 3110, 3142, 3211, 3222, 3522
Zero-point energy: 219.0 kcal/mol
Entropy at 298.15 K (vibrations below 60 cm^-1 counted as 60): 584.1 J/(mol K)
Rotational constants (GHz): 0.517, 0.173, 0.149

O=C(O[C@H]1SCC[C@H]2CCC[C@@H]3CCN[C@@]321)c1cnncn1, C15H20N4O2S

Harmonic vibrations (cm^-1): 24, 28, 43, 56, 73, 122, 127, 151, 155, 171, 183, 190, 247, 254, 290, 303, 327, 353, 370, 388, 398, 432, 449, 465, 494, 524, 548, 569, 647, 660, 676, 710, 734, 744, 773, 782, 805, 820, 824, 853, 878, 895, 908, 914, 946, 949, 954, 975, 990, 993, 1002, 1011, 1016, 1034, 1058, 1065, 1080, 1097, 1105, 1112, 1125, 1146, 1159, 1170, 1180, 1192, 1213, 1220, 1240, 1262, 1265, 1277, 1279, 1292, 1300, 1314, 1320, 1323, 1329, 1344, 1345, 1363, 1372, 1377, 1388, 1389, 1395, 1407, 1456, 1472, 1491, 1493, 1497, 1504, 1507, 1516, 1545, 1567, 1600, 1780, 2995, 3024, 3032, 3036, 3038, 3044, 3046, 3057, 3065, 3070, 3083, 3086, 3087, 3097, 3103, 3109, 3111, 3210, 3223, 3528
Zero-point energy: 219.0 kcal/mol
Entropy at 298.15 K (vibrations below 60 cm^-1 counted as 60): 587.3 J/(mol K)
Rotational constants (GHz): 0.431, 0.188, 0.173

O=C(O[C@H]1SCC[C@@H]2CCC[C@H]3CCN[C@]321)c1cnncn1, C15H20N4O2S

Harmonic vibrations (cm^-1): 16, 26, 40, 49, 84, 112, 116, 154, 163, 180, 197, 235, 255, 284, 299, 337, 348, 357, 365, 394, 411, 435, 460, 468, 483, 516, 551, 627, 648, 658, 678, 707, 740, 743, 766, 797, 816, 822, 833, 862, 876, 884, 900, 901, 927, 946, 949, 960, 972, 990, 997, 1002, 1013, 1044, 1058, 1065, 1065, 1082, 1103, 1109, 1125, 1129, 1152, 1168, 1173, 1188, 1212, 1222, 1245, 1250, 1262, 1266, 1282, 1298, 1312, 1318, 1322, 1326, 1332, 1339, 1346, 1366, 1374, 1381, 1389, 1398, 1403, 1405, 1450, 1472, 1475, 1482, 1486, 1494, 1508, 1516, 1543, 1567, 1600, 1781, 3010, 3014, 3025, 3029, 3034, 3042, 3054, 3063, 3067, 3071, 3076, 3084, 3088, 3096, 3109, 3114, 3126, 3210, 3223, 3547
Zero-point energy: 219.2 kcal/mol
Entropy at 298.15 K (vibrations below 60 cm^-1 counted as 60): 581.6 J/(mol K)
Rotational constants (GHz): 0.518, 0.162, 0.158

O=C(O[C@H]1SCC[C@H]2NCSC[C@@H]21)[C@H]1CCC[C@@H]2CCCN[C@@H]21, C17H28N2O2S2

Harmonic vibrations (cm^-1): 11, 25, 39, 60, 69, 102, 118, 121, 138, 165, 188, 200, 215, 240, 250, 267, 299, 308, 331, 344, 359, 368, 375, 389, 429, 455, 473, 492, 498, 519, 524, 557, 609, 624, 633, 663, 681, 707, 734, 761, 772, 779, 790, 813, 830, 850, 855, 871, 877, 879, 897, 915, 941, 963, 968, 971, 982, 1005, 1016, 1023, 1029, 1043, 1059, 1070, 1091, 1096, 1098, 1122, 1130, 1132, 1142, 1146, 1158, 1172, 1184, 1197, 1205, 1208, 1216, 1229, 1240, 1259, 1264, 1273, 1280, 1291, 1305, 1313, 1315, 1327, 1340, 1343, 1347, 1349, 1356, 1364, 1373, 1376, 1381, 1385, 1386, 1392, 1393, 1404, 1415, 1419, 1478, 1480, 1486, 1488, 1488, 1493, 1495, 1497, 1502, 1504, 1506, 1515, 1784, 3012, 3016, 3019, 3025, 3029, 3031, 3033, 3039, 3040, 3042, 3042, 3048, 3052, 3062, 3064, 3068, 3070, 3075, 3077, 3088, 3089, 3098, 3106, 3112, 3121, 3130, 3503, 3544
Zero-point energy: 280.6 kcal/mol
Entropy at 298.15 K (vibrations below 60 cm^-1 counted as 60): 627.1 J/(mol K)
Rotational constants (GHz): 0.526, 0.105, 0.096